# Calculated conformers (gas phase, atoms numbered as in the SMILES, hydrogens last, from a machine-learned potential, ±0.1 kcal/mol)

## CC(=O)Cc1cccc(CN[C@@H]2CCOC[C@H]3NCOC[C@H]23)c1

conformer,shape,ΔE (kcal/mol)
1,C1-C2-C4-C5 174°; C2-C4-C5-C6 -107°; C8-C9-C10-N11 58°; C9-C10-N11-C12 58°; C10-N11-C12-C13 -159°; C16 on C17 equatorial; C12 on C22 equatorial; hydrogen bond N11-H···O15 2.28 Å,0.00
2,C1-C2-C4-C5 77°; C2-C4-C5-C6 64°; C8-C9-C10-N11 129°; C9-C10-N11-C12 -72°; C10-N11-C12-C13 -80°,0.63
3,C1-C2-C4-C5 64°; C2-C4-C5-C6 73°; C8-C9-C10-N11 -44°; C9-C10-N11-C12 -91°; C10-N11-C12-C13 -155°; C16 on C17 equatorial; C12 on C22 equatorial; hydrogen bond N11-H···O15 2.25 Å,0.88
4,C1-C2-C4-C5 -78°; C2-C4-C5-C6 116°; C8-C9-C10-N11 116°; C9-C10-N11-C12 -56°; C10-N11-C12-C13 -73°; C16 on C17 equatorial; C12 on C22 equatorial,1.05
5,C1-C2-C4-C5 -80°; C2-C4-C5-C6 110°; C8-C9-C10-N11 -147°; C9-C10-N11-C12 60°; C10-N11-C12-C13 -165°; hydrogen bond N11-H···O15 2.15 Å,2.28

## C#C[C@@H](N)CB(O)O

conformer,shape,ΔE (kcal/mol)
1,C2-C3-N4-H11 -52°; C2-C3-C5-B6 -64°; C3-C5-B6-O7 -28°; C5-B6-O7-H15 1°; C5-B6-O8-H16 178°; hydrogen bond O7-H···N4 1.94 Å,0.00
2,C2-C3-N4-H11 58°; C2-C3-C5-B6 -66°; C3-C5-B6-O7 38°; C5-B6-O7-H15 3°; C5-B6-O8-H16 3°,4.59
3,C2-C3-N4-H11 62°; C2-C3-C5-B6 62°; C3-C5-B6-O7 -147°; C5-B6-O7-H15 -177°; C5-B6-O8-H16 180°,6.78
4,C2-C3-N4-H11 -47°; C2-C3-C5-B6 177°; C3-C5-B6-O7 174°; C5-B6-O7-H15 180°; C5-B6-O8-H16 -179°,7.25
5,C2-C3-N4-H11 179°; C2-C3-C5-B6 174°; C3-C5-B6-O7 176°; C5-B6-O7-H15 179°; C5-B6-O8-H16 -178°,7.98